A distorted molecule: calculated positions (Å), relaxed positions (Å), forces (eV/Å, ±0.009) and work on the way back, half of force times distance (eV); atoms in the order of the SMILES, hydrogens last

CC(=O)C[SiH2]OCc1ccc(C#N)cc1

28
positions, relaxed positions, forces, work
C -0.24 -0.55 2.06 -0.23 -0.54 2.07 0.86 0.99 -0.53 0.01
C 1.24 -0.71 1.69 1.22 -0.68 1.71 -1.36 2.78 1.07 0.07
O 1.98 0.27 1.72 1.99 0.26 1.74 -0.15 -0.68 -0.12 0.00
C 1.67 -2.01 1.31 1.68 -2.05 1.28 1.29 -2.49 -1.06 0.07
Si 2.17 -2.09 -0.53 2.14 -2.10 -0.54 -2.53 -0.77 -0.25 0.04
O 0.85 -1.66 -1.51 0.89 -1.66 -1.50 1.30 -0.34 0.95 0.03
C 0.76 -0.39 -2.13 0.77 -0.39 -2.14 0.91 0.04 -0.71 0.01
C -0.24 0.48 -1.42 -0.22 0.48 -1.43 1.49 0.32 -0.18 0.02
C 0.24 1.58 -0.69 0.21 1.58 -0.69 -1.52 0.08 0.39 0.02
C -0.68 2.36 0.00 -0.70 2.37 0.00 -1.18 -0.23 -0.26 0.01
C -2.08 2.04 -0.03 -2.06 2.05 -0.04 2.69 0.36 -0.15 0.03
C -2.99 2.86 0.68 -3.00 2.85 0.68 -1.06 0.15 0.54 0.00
N -3.81 3.43 1.27 -3.77 3.49 1.27 0.43 -0.05 -0.24 0.01
C -2.47 0.94 -0.76 -2.50 0.95 -0.78 -1.87 -0.59 -0.37 0.03
C -1.57 0.17 -1.47 -1.58 0.18 -1.47 0.19 0.26 0.37 0.00
H -0.48 -1.18 2.90 -0.46 -1.20 2.91 -0.21 -0.53 0.45 0.01
H -0.83 -0.85 1.19 -0.85 -0.86 1.23 -0.17 -0.10 0.03 0.00
H -0.46 0.50 2.32 -0.46 0.49 2.33 0.16 -0.52 -0.19 0.00
H 0.96 -2.81 1.49 0.94 -2.82 1.50 -0.17 0.19 0.01 0.00
H 2.59 -2.31 1.83 2.60 -2.29 1.82 -0.05 0.26 -0.05 0.00
H 3.25 -1.23 -0.78 3.27 -1.19 -0.79 1.16 0.98 -0.29 0.03
H 2.48 -3.49 -0.89 2.49 -3.49 -0.87 0.02 0.14 0.16 0.00
H 0.46 -0.58 -3.17 0.43 -0.58 -3.16 -0.11 0.15 0.17 0.00
H 1.77 0.11 -2.20 1.74 0.10 -2.20 -1.00 -0.37 0.28 0.02
H 1.26 1.83 -0.61 1.27 1.82 -0.63 0.67 -0.07 -0.15 0.01
H -0.36 3.22 0.54 -0.37 3.22 0.58 0.15 0.23 0.26 0.00
H -3.53 0.68 -0.81 -3.55 0.71 -0.81 0.41 0.16 0.08 0.00
H -1.88 -0.67 -2.05 -1.91 -0.68 -2.04 -0.33 -0.34 -0.20 0.01

Sum of the work: 0.43 eV. Energy above the relaxed shape: 0.42 eV